Heats of reaction, computed (isolated molecules, 298.15 K, machine-learned potential, ±0.02 eV)

| reaction | type | ΔH (eV) | ΔG (eV) | log10 K |
| --- | --- | --- | --- | --- |
| COC(Cl)CC(C)S + Cl (hydrogen chloride) = COCCC(C)S + ClCl (chlorine) | reverse of the chlorination of a saturated carbon | 1.541 | 1.500 | -25.4 |
| COCCC(S)CCl + Cl (hydrogen chloride) = COCCC(C)S + ClCl (chlorine) | reverse of the chlorination of a saturated carbon | 1.262 | 1.214 | -20.5 |